Computed binding of pairs of molecules (gas phase, best geometry found, against the relaxed molecules far apart, machine-learned potential, ±0.1 kcal/mol)

| pair | binding energy (kcal/mol) | closest contact |
| --- | --- | --- |
| C=CN1CC1 with N#Cc1ccccc1 (benzonitrile) | 5.7 | N···H 2.35 Å |